# Reaction thermochemistry (computed, gas phase, 298.15 K, ±0.6 kcal/mol)

reaction,reaction enthalpy (kcal/mol)
O=C1OC(F)CC1F + chlorine (ClCl) ⇌ O=C1OC(F)CC1(F)Cl + hydrogen chloride (Cl),-27.1
O=C1OC(F)CC1F + chlorine (ClCl) ⇌ O=C1OC(F)C(Cl)C1F + hydrogen chloride (Cl),-24.3
O=C1OC(F)CC1[N+](=O)[O-] + chlorine (ClCl) ⇌ O=C1OC(F)CC1(Cl)[N+](=O)[O-] + hydrogen chloride (Cl),-21.6
O=C1OC(F)CC1[N+](=O)[O-] + chlorine (ClCl) ⇌ O=C1OC(F)(Cl)CC1[N+](=O)[O-] + hydrogen chloride (Cl),-27.0